Conformers, calculated (gas phase, atoms numbered as in the SMILES, hydrogens last, ±0.1 kcal/mol):

COc1ccc2nonc2c1

conformer	shape	ΔE (kcal/mol)
1	C1-O2-C3-C4 -180°	0.00
2	C1-O2-C3-C4 0°	3.71

COc1cccc(C#CCOc2cn[nH]n2)c1

conformer	shape	ΔE (kcal/mol)
1	C1-O2-C3-C4 180°; C9-C10-O11-C12 73°; C10-O11-C12-C13 -172°	0.00
2	C1-O2-C3-C4 -180°; C9-C10-O11-C12 -73°; C10-O11-C12-C13 172°	0.02
3	C1-O2-C3-C4 -180°; C9-C10-O11-C12 179°; C10-O11-C12-C13 -180°	0.08
4	C1-O2-C3-C4 -180°; C9-C10-O11-C12 -180°; C10-O11-C12-C13 -180°	0.11
5	C1-O2-C3-C4 -1°; C9-C10-O11-C12 180°; C10-O11-C12-C13 180°	0.34

COc1cccc(C#Cc2ncccc2C=O)c1

conformer	shape	ΔE (kcal/mol)
1	C1-O2-C3-C4 -180°; C14-C15-C16-O17 0°	0.00
2	C1-O2-C3-C4 179°; C14-C15-C16-O17 0°	0.10
3	C1-O2-C3-C4 0°; C14-C15-C16-O17 0°	0.40
4	C1-O2-C3-C4 0°; C14-C15-C16-O17 0°	0.42
5	C1-O2-C3-C4 179°; C14-C15-C16-O17 -1°	0.85

COc1cccc(C#N)c1C

conformer	shape	ΔE (kcal/mol)
1	C1-O2-C3-C4 0°	0.00
2	C1-O2-C3-C4 -96°	3.29

COc1cccc(C(=O)C2(NC(C)=O)CC2)c1

conformer	shape	ΔE (kcal/mol)
1	C1-O2-C3-C4 -177°; C6-C7-C8-O9 39°; C7-C8-C10-N11 29°; C8-C10-N11-C12 -104°; C10-N11-C12-C13 180°	0.00
2	C1-O2-C3-C4 179°; C6-C7-C8-O9 -138°; C7-C8-C10-N11 28°; C8-C10-N11-C12 58°; C10-N11-C12-C13 -175°	1.31
3	C1-O2-C3-C4 180°; C6-C7-C8-O9 -21°; C7-C8-C10-N11 107°; C8-C10-N11-C12 -95°; C10-N11-C12-C13 174°	1.74
4	C1-O2-C3-C4 179°; C6-C7-C8-O9 23°; C7-C8-C10-N11 -111°; C8-C10-N11-C12 93°; C10-N11-C12-C13 -174°	1.95
5	C1-O2-C3-C4 179°; C6-C7-C8-O9 -136°; C7-C8-C10-N11 -140°; C8-C10-N11-C12 75°; C10-N11-C12-C13 -171°	2.56

COc1cccc([C@H](C#N)C(O)O)c1F

conformer	shape	ΔE (kcal/mol)
1	C1-O2-C3-C4 -1°; C6-C7-C8-C9 23°; C7-C8-C11-O12 -177°; C8-C11-O12-H24 -63°; C8-C11-O13-H25 -179°	0.00
2	C1-O2-C3-C4 0°; C6-C7-C8-C9 31°; C7-C8-C11-O12 -49°; C8-C11-O12-H24 -57°; C8-C11-O13-H25 -174°	0.74
3	C1-O2-C3-C4 -1°; C6-C7-C8-C9 42°; C7-C8-C11-O12 -59°; C8-C11-O12-H24 60°; C8-C11-O13-H25 176°	0.99
4	C1-O2-C3-C4 -141°; C6-C7-C8-C9 38°; C7-C8-C11-O12 -67°; C8-C11-O12-H24 176°; C8-C11-O13-H25 -57°	2.66
5	C1-O2-C3-C4 0°; C6-C7-C8-C9 -120°; C7-C8-C11-O12 -48°; C8-C11-O12-H24 -64°; C8-C11-O13-H25 -169°	3.02